# Geometry of CN(C)[C@H]1CCCC[C@H]1Oc1ccn[nH]1, C11H19N3O (computed, gas phase, Å, at the energy minimum)

Rotational constants (GHz): 0.866, 0.494, 0.361

34
CN(C)[C@H]1CCCC[C@H]1Oc1ccn[nH]1
H 0.219 -3.012 2.965
C 0.024 -2.130 -2.056
N 0.483 0.180 2.486
H 0.920 3.532 0.261
N 0.491 0.175 3.835
H -0.183 -0.491 -3.430
C 0.573 -0.888 -2.746
C -1.242 2.247 0.520
H 0.538 1.018 1.919
H 1.855 2.375 -0.679
H 1.787 -0.128 -1.122
H -0.308 -2.859 -2.795
H 0.429 3.157 -1.398
H 1.441 -1.146 -3.354
C -0.230 0.564 -0.863
H -1.796 2.696 -0.317
H -1.483 -2.637 -0.582
C 0.306 -1.943 3.019
H -1.872 1.491 0.984
H -1.968 -1.373 -1.709
C 0.851 2.733 -0.475
C 0.366 -1.058 1.966
H 1.293 1.080 -2.306
H 0.383 -1.397 5.193
O 0.382 -1.280 0.635
C 0.393 -1.112 4.155
H -1.061 0.858 -1.529
H -1.514 -0.478 0.558
H 0.814 -2.601 -1.468
C -0.697 -0.703 -0.128
H -1.049 3.020 1.262
C -1.128 -1.764 -1.129
N 0.023 1.668 0.079
C 0.959 0.206 -1.750